Reaction enthalpies from bond strengths (computed, isolated molecules, 298.15 K, bond dissociation enthalpies in kJ/mol, from a machine-learned potential, ±2 kJ/mol)

C1Nc2nnsc2N1 + Cl → ClC1Nc2nnsc2N1 + [H][H]
Broken: C-H in C1Nc2nnsc2N1 355.6, Cl-H in Cl 431.1
Formed: C-Cl in ClC1Nc2nnsc2N1 325.1, H-H in [H][H] 435.4
ΔH = 786.7 - 760.5 = 26.2 kJ/mol